**Geometry (computed, isolated molecules, Å, at the energy minimum)**

CN[C@H]1N[C@@H](OC(F)(F)F)C[C@@H]1Cl, C6H10ClF3N2O:

Rotational constants (GHz): 1.163, 0.392, 0.344

23
CN[C@H]1N[C@@H](OC(F)(F)F)C[C@@H]1Cl C6H10ClF3N2O
C 1.7357 -0.2823 -0.1271
O -0.1899 -0.6647 -1.5688
H -0.9992 -1.8258 0.6357
H 2.4836 -0.7973 0.4721
H -2.7314 2.2351 1.3777
H -1.7406 1.6894 2.7292
N -0.1193 -1.3367 0.7073
H -1.0029 2.6192 1.4225
N -1.5285 0.5805 0.9786
C 0.6345 -1.2614 -0.4795
Cl 2.0259 1.4258 2.0103
H 0.9650 -2.2359 -0.8272
C 0.9899 0.7375 0.7326
F 1.3284 -1.0422 -3.1533
F -0.6862 -0.4601 -3.6632
H -0.1830 -0.0701 2.3869
H -1.6049 0.6877 -0.0262
C -1.7519 1.8524 1.6522
F -0.2814 -2.4375 -2.9078
C 0.0395 -1.1406 -2.7918
H 2.2102 0.1544 -1.0003
H 0.6542 1.5846 0.1401
C -0.2475 -0.0122 1.3000

CN[C@H]1N[C@H](OC)OC[C@H]1S(N)(=O)=O, C6H15N3O4S:

Rotational constants (GHz): 0.939, 0.517, 0.398

29
CN[C@H]1N[C@H](OC)OC[C@H]1S(N)(=O)=O C6H15N3O4S
C -0.3156 0.3883 -0.8367
H -2.7879 -1.4244 2.8302
O 0.1164 -0.8517 1.6789
H 1.3307 1.6559 -0.2055
H 2.0437 -2.0967 0.6984
H 0.4469 -0.1350 -2.6248
H -1.0074 1.1685 -0.4938
C -1.0514 -1.0799 0.9363
H -1.6478 -1.1203 -0.9920
H -1.3408 -2.1084 1.1643
C 0.9882 0.6310 -0.0459
O 2.5347 -0.1684 -1.9758
H -0.0866 1.8066 -3.8507
N -0.2866 0.4674 -2.2720
O 3.4798 0.0197 0.3167
H 1.2064 -2.1620 -0.7312
S 2.4127 -0.3369 -0.5617
O -2.0781 -0.2024 1.3120
C -2.4909 -0.3869 2.6571
H -0.8543 2.4716 -2.4119
N -0.7969 -0.9440 -0.4714
H -1.6952 -0.1263 3.3548
N 2.0900 -1.9127 -0.2963
C -0.0560 1.8188 -2.7643
H 1.5951 0.4766 2.0330
H 0.0009 1.2145 1.7623
C 0.6891 0.4312 1.4356
H 0.9065 2.2428 -2.4591
H -3.3455 0.2629 2.8135

CN[C@H]1N[C@@H](OC)OC[C@H]1S(N)(=O)=O, C6H15N3O4S:

Rotational constants (GHz): 0.922, 0.476, 0.366

29
CN[C@H]1N[C@@H](OC)OC[C@H]1S(N)(=O)=O C6H15N3O4S
H -0.7608 -1.8900 -4.3088
N 0.9309 1.6187 1.0819
H -1.6152 0.6782 -2.0455
H -0.0883 -2.0745 -0.3656
C -1.3084 -1.3233 -3.5635
N 1.5246 -0.3592 3.1929
H -2.0195 -1.9729 -3.0549
H 1.6778 3.5672 1.0900
S 1.1687 -1.2440 1.8706
O -0.3448 -0.8123 -2.6562
C -0.3187 -0.5497 1.1745
C -0.8920 -1.5503 0.1563
H 1.0172 0.0013 -1.0809
H 0.9570 -0.6323 3.9826
H -1.8473 -0.5078 -4.0507
O -1.7015 -0.8402 -0.7670
C -0.9083 -0.0533 -1.6427
H -1.5227 -2.2864 0.6422
H 1.8378 1.2548 0.8079
C 0.8367 3.0193 0.6722
H -1.0067 -0.4105 2.0091
O 2.2027 -1.0160 0.9059
H -1.0229 1.3432 0.5075
N 0.1920 0.5830 -0.9705
H -0.0790 3.4481 1.0763
H 1.4673 0.6334 2.9777
H 0.8338 3.1423 -0.4127
C -0.0802 0.7969 0.4464
O 0.8696 -2.5638 2.3249